Bond lengths and angles (computed, gas phase, atoms numbered as in the SMILES, hydrogens last)

**N[C@H]1CCCSCC1**

| bond | length (Å) |
| --- | --- |
| N1-C2 | 1.468 |
| C2-C3 | 1.531 |
| C3-C4 | 1.528 |
| C4-C5 | 1.521 |
| C5-S6 | 1.808 |
| S6-C7 | 1.809 |
| C7-C8 | 1.524 |
| C8-C2 | 1.526 |

| angle | value (degrees) |
| --- | --- |
| N1-C2-C3 | 108.6 |
| N1-C2-C8 | 106.9 |
| C3-C2-C8 | 114.5 |
| C2-C3-C4 | 114.4 |
| C3-C4-C5 | 116.1 |
| C4-C5-S6 | 116.0 |
| C5-S6-C7 | 98.7 |
| S6-C7-C8 | 116.0 |
| C7-C8-C2 | 116.2 |

**N[C@H]1CCN(C(=O)OB(O)N(CC(=O)O)c2nnc(S)[nH]2)C1**

| bond | length (Å) |
| --- | --- |
| N1-C2 | 1.449 |
| C2-C3 | 1.534 |
| C3-C4 | 1.523 |
| C4-N5 | 1.467 |
| N5-C6 | 1.335 |
| C6=O7 | 1.222 |
| C6-O8 | 1.358 |
| O8-B9 | 1.397 |
| B9-O10 | 1.352 |
| B9-N11 | 1.425 |
| N11-C12 | 1.447 |
| C12-C13 | 1.512 |
| C13=O14 | 1.200 |
| C13-O15 | 1.346 |
| N11-C16 | 1.383 |
| C16:N17 | 1.311 |
| N17:N18 | 1.384 |
| N18:C19 | 1.305 |
| C19-S20 | 1.748 |
| C19:N21 | 1.372 |
| N5-C22 | 1.457 |
| C22-C2 | 1.526 |
| N21:C16 | 1.353 |

| angle | value (degrees) |
| --- | --- |
| N1-C2-C3 | 118.1 |
| N1-C2-C22 | 111.1 |
| C3-C2-C22 | 102.5 |
| C2-C3-C4 | 103.7 |
| C3-C4-N5 | 102.3 |
| C4-N5-C6 | 124.8 |
| C4-N5-C22 | 113.2 |
| C6-N5-C22 | 121.5 |
| N5-C6-O7 | 124.8 |
| N5-C6-O8 | 111.4 |
| O7-C6-O8 | 123.8 |
| C6-O8-B9 | 121.6 |
| O8-B9-O10 | 123.6 |
| O8-B9-N11 | 114.9 |

**N[C@H]1CCN(C(F)(F)F)[C@](Cl)(CCCO)CC1**

| bond | length (Å) |
| --- | --- |
| N1-C2 | 1.463 |
| C2-C3 | 1.524 |
| C3-C4 | 1.520 |
| C4-N5 | 1.480 |
| N5-C6 | 1.408 |
| C6-F7 | 1.338 |
| C6-F8 | 1.333 |
| C6-F9 | 1.343 |
| N5-C10 | 1.436 |
| C10-Cl11 | 1.863 |
| C10-C12 | 1.529 |
| C12-C13 | 1.525 |
| C13-C14 | 1.518 |
| C14-O15 | 1.418 |
| C10-C16 | 1.540 |
| C16-C17 | 1.532 |
| C17-C2 | 1.538 |

| angle | value (degrees) |
| --- | --- |
| N1-C2-C3 | 108.9 |
| N1-C2-C17 | 114.5 |
| C3-C2-C17 | 113.0 |
| C2-C3-C4 | 114.1 |
| C3-C4-N5 | 111.3 |
| C4-N5-C6 | 112.4 |
| C4-N5-C10 | 115.1 |
| C6-N5-C10 | 121.5 |
| N5-C6-F7 | 109.3 |
| N5-C6-F8 | 112.9 |
| N5-C6-F9 | 114.7 |
| F7-C6-F8 | 106.7 |
| F7-C6-F9 | 106.3 |
| F8-C6-F9 | 106.4 |

**N[C@H]1CCN(C(F)(F)F)[C@@](Cl)(CCCO)CC1**

| bond | length (Å) |
| --- | --- |
| N1-C2 | 1.459 |
| C2-C3 | 1.521 |
| C3-C4 | 1.518 |
| C4-N5 | 1.480 |
| N5-C6 | 1.408 |
| C6-F7 | 1.339 |
| C6-F8 | 1.331 |
| C6-F9 | 1.344 |
| N5-C10 | 1.436 |
| C10-Cl11 | 1.862 |
| C10-C12 | 1.530 |
| C12-C13 | 1.525 |
| C13-C14 | 1.518 |
| C14-O15 | 1.417 |
| C10-C16 | 1.539 |
| C16-C17 | 1.534 |
| C17-C2 | 1.532 |

| angle | value (degrees) |
| --- | --- |
| N1-C2-C3 | 107.8 |
| N1-C2-C17 | 113.9 |
| C3-C2-C17 | 113.0 |
| C2-C3-C4 | 114.2 |
| C3-C4-N5 | 111.7 |
| C4-N5-C6 | 112.0 |
| C4-N5-C10 | 115.3 |
| C6-N5-C10 | 121.7 |
| N5-C6-F7 | 109.2 |
| N5-C6-F8 | 113.0 |
| N5-C6-F9 | 114.5 |
| F7-C6-F8 | 106.9 |
| F7-C6-F9 | 106.2 |
| F8-C6-F9 | 106.6 |

**N[C@H]1CCN[C@@H](CCO)C1**

| bond | length (Å) |
| --- | --- |
| N1-C2 | 1.459 |
| C2-C3 | 1.521 |
| C3-C4 | 1.518 |
| C4-N5 | 1.462 |
| N5-C6 | 1.468 |
| C6-C7 | 1.527 |
| C7-C8 | 1.522 |
| C8-O9 | 1.414 |
| C6-C10 | 1.524 |
| C10-C2 | 1.528 |

| angle | value (degrees) |
| --- | --- |
| N1-C2-C3 | 109.4 |
| N1-C2-C10 | 114.6 |
| C3-C2-C10 | 109.4 |
| C2-C3-C4 | 110.9 |
| C3-C4-N5 | 110.0 |
| C4-N5-C6 | 111.9 |
| N5-C6-C7 | 110.1 |
| N5-C6-C10 | 108.2 |
| C7-C6-C10 | 113.3 |
| C6-C7-C8 | 114.9 |
| C7-C8-O9 | 113.0 |
| C6-C10-C2 | 111.6 |